# Calculated bond lengths and angles of CO[C@@H]1CN[C@@]23CCC[C@H]2CCC[C@H]13 (gas phase, atoms numbered as in the SMILES, hydrogens last)

bond: length (Å)
C1-O2: 1.410
O2-C3: 1.416
C3-C4: 1.549
C4-N5: 1.494
N5-C6: 1.477
C6-C7: 1.537
C7-C8: 1.563
C8-C9: 1.561
C9-C10: 1.519
C10-C11: 1.513
C11-C12: 1.557
C12-C13: 1.560
C13-C14: 1.516
C14-C3: 1.519
C10-C6: 1.528
C14-C6: 1.520

angle: value (degrees)
C1-O2-C3: 112.4
O2-C3-C4: 108.2
O2-C3-C14: 116.0
C4-C3-C14: 99.4
C3-C4-N5: 107.1
C4-N5-C6: 103.8
N5-C6-C7: 109.4
N5-C6-C10: 118.0
N5-C6-C14: 97.6
C7-C6-C10: 98.9
C7-C6-C14: 124.9
C10-C6-C14: 109.6
C6-C7-C8: 101.5
C7-C8-C9: 106.8